Isomers of C17H24S (calculated, isolated molecules, 298.15 K, machine-learned potential, ±0.3 kcal/mol)

| isomer | relative enthalpy (kcal/mol) |
| --- | --- |
| C[C@@H](c1ccc2c(c1)CCCCC2)[C@@H]1CCSC1 | 0.0 |
| C[C@@H](c1ccc2c(c1)CCCCC2)[C@H]1CCSC1 | 0.5 |